# Calculated geometry (gas phase, Å, at the energy minimum)

## NC(=O)c1ccccc1NO, C7H8N2O2

19
C7H8N2O2
O 0.210 1.833 1.944
C 0.257 -1.356 -1.964
C -0.625 1.461 1.130
H -2.111 2.581 1.903
N 1.362 -0.564 1.474
C -0.747 -0.413 -2.159
H 2.550 -1.929 1.994
H -2.631 1.496 0.672
H 1.763 -2.116 -0.636
H -1.780 1.246 -1.298
N -1.884 1.980 1.131
C -0.328 0.462 0.067
H 1.493 0.354 1.881
H 0.496 -2.061 -2.748
C 0.973 -1.397 -0.778
H -1.291 -0.368 -3.091
C -1.029 0.484 -1.141
C 0.698 -0.488 0.248
O 2.623 -1.204 1.370

Rotational constants (GHz): 1.383, 1.148, 0.641

## C=CCO[P@](=O)(O)OC, C4H9O4P

18
C4H9O4P
P 0.785 0.499 0.516
H -0.218 1.392 2.143
O 0.900 -0.735 1.285
C -2.769 -0.882 0.786
H -2.296 -1.786 1.143
O 2.106 1.214 0.075
O 0.032 0.339 -0.864
O 0.058 1.680 1.269
H -0.665 -1.588 -0.555
C -2.253 -0.197 -0.233
H -3.670 -0.555 1.285
H 2.634 0.195 -1.654
H -1.210 -0.742 -2.023
C 3.054 0.452 -0.684
H 3.923 1.087 -0.814
H -2.714 0.722 -0.574
H 3.327 -0.451 -0.143
C -1.025 -0.642 -0.956

Rotational constants (GHz): 2.780, 0.952, 0.875

## Cc1ccc(-c2ccc([N+](=O)[O-])o2)cc1, C11H9NO3

24
C11H9NO3
H -1.069 -2.434 -2.354
C -0.903 -0.251 0.821
C 0.044 -0.073 -0.189
C -3.034 -3.070 -0.581
C 1.090 0.928 -0.062
C -1.897 -1.210 0.683
N 2.365 3.399 2.070
H 2.363 0.913 -1.838
C -1.025 -1.826 -1.460
H -3.932 -2.791 -0.034
H -3.303 -3.233 -1.623
C -1.974 -2.014 -0.454
H -2.627 -1.334 1.471
O 1.099 1.664 1.085
H 3.677 2.916 -0.497
H -2.681 -4.020 -0.177
C 2.140 2.508 0.979
O 3.320 4.159 1.952
H -0.862 0.365 1.707
H 0.694 -0.744 -2.128
O 1.605 3.342 3.024
C 2.124 1.319 -0.872
C 2.813 2.357 -0.189
C -0.028 -0.871 -1.334

Rotational constants (GHz): 1.995, 0.272, 0.240

## COCSCc1ccc(C#N)cc1, C10H11NOS

24
C10H11NOS
H 3.189 2.900 1.515
C -2.132 -1.284 -1.743
H 1.733 2.686 2.516
C -1.049 -0.319 0.190
C -0.122 -2.294 -0.852
C -1.152 -2.280 -1.791
H 3.153 1.640 2.770
N -1.245 -4.095 -3.640
H 0.634 -3.064 -0.897
C 2.560 2.167 2.029
S -0.320 2.321 0.595
C -0.972 0.750 1.237
H 1.803 2.605 -0.373
O 2.086 1.193 1.117
C -1.204 -3.286 -2.812
H 0.727 -1.315 0.857
C 1.317 1.737 0.083
C -0.076 -1.315 0.132
H -1.960 0.996 1.621
H 1.199 0.953 -0.660
H -0.346 0.433 2.068
H -2.824 0.466 -0.728
C -2.073 -0.312 -0.760
H -2.927 -1.282 -2.475

Rotational constants (GHz): 1.638, 0.336, 0.303

## N#Cc1cccnc1-c1ccco1, C10H6N2O

19
C10H6N2O
H -0.233 -1.649 3.693
H -0.786 1.805 -3.704
H -2.606 1.338 -2.044
C -0.574 1.342 -2.752
N 1.057 0.412 -1.259
C 0.560 -0.474 0.858
C 0.350 -1.351 2.842
C 0.727 0.985 -2.410
C -2.330 0.232 0.294
C 0.090 0.156 -0.364
C 1.813 -0.849 1.243
H 2.445 -1.831 3.165
N -3.263 0.070 0.962
H 2.707 -0.724 0.660
O -0.343 -0.776 1.829
C -1.254 0.482 -0.620
C 1.672 -1.422 2.540
C -1.576 1.085 -1.838
H 1.545 1.168 -3.095

Rotational constants (GHz): 1.423, 0.712, 0.475